# Enthalpies of isomers (calculated, isolated molecules, 298.15 K)

## C6H12OS (±0.4 kcal/mol)

isomer             relative enthalpy (kcal/mol)
C=CCCOCSC          0.0
CSCOCC1CC1         6.3
C[S@@](=O)CC1CCC1  6.5

## C10H14S (±0.5 kcal/mol)

isomer              relative enthalpy (kcal/mol)
Cc1cc(S)ccc1C(C)C   0.0
CC(C)CSc1ccccc1     3.5
CSc1ccccc1C(C)C     3.8
C=Cc1cscc1C(C)(C)C  18.1
CC(C)c1cscc1C1CC1   25.1

## C9H9N3O6 (±0.3 kcal/mol)

isomer                           relative enthalpy (kcal/mol)
COC(=O)c1ncnc(/C=N/OCO)c1C(=O)O  0.0
COC(=O)c1ncnc(/C=N\OCO)c1C(=O)O  1.9

## C8H8BClN4O5S (±0.3 kcal/mol)

isomer                                             relative enthalpy (kcal/mol)
COC(=O)OB(O)[C@@H]1[C@H](NO)[C@]1(Cl)C#Cc1nnns1    0.0
COC(=O)OB(O)[C@@H]1[C@@H](NO)[C@@]1(Cl)C#Cc1nnns1  0.6
COC(=O)OB(O)[C@@H]1[C@@H](NO)[C@]1(Cl)C#Cc1nnns1   0.7
COC(=O)OB(O)[C@@H]1[C@H](NO)[C@@]1(Cl)C#Cc1nnns1   2.3

## C10H19N (±0.2 kcal/mol)

isomer                     relative enthalpy (kcal/mol)
NC[C@@H]1CCCC[C@H]1C1CC1   0.0
NC[C@@H]1CCCC[C@@H]1C1CC1  1.3

## C16H25N5 (±0.3 kcal/mol)

isomer                                                    relative enthalpy (kcal/mol)
CN(c1ccnnn1)[C@@H]1CC[C@@H]2C[C@H]3CC[C@H]3[C@@H]2CCN1    0.0
CN(c1ccnnn1)[C@@H]1CC[C@@H]2C[C@@H]3CC[C@@H]3[C@@H]2CCN1  1.1
CN(c1ccnnn1)[C@@H]1CC[C@@H]2C[C@@H]3CC[C@H]3[C@H]2CCN1    17.8
CN(c1ccnnn1)[C@@H]1CC[C@@H]2C[C@H]3CC[C@@H]3[C@@H]2CCN1   18.6

## C6H10OS (±0.18 kcal/mol)

isomer                   relative enthalpy (kcal/mol)
O=C[C@@H]1CC[C@@H](S)C1  0.0
O=C[C@@H]1CC[C@H](S)C1   0.3

## C12H22O (±0.2 kcal/mol)

isomer                             relative enthalpy (kcal/mol)
C=C[C@@H](CO)C[C@@H](C=C)C(C)(C)C  0.0
C=C[C@@H](CO)C[C@H](C=C)C(C)(C)C   0.5